## Bonds broken and formed (computed, isolated molecules, 298.15 K, bond dissociation enthalpies in kcal/mol, machine-learned potential, ±0.6 kcal/mol)

Brc1cccc2cc(-c3ccccc3)[nH]c12 + hydrogen chloride (Cl) → Clc1cc2cccc(Br)c2[nH]1 + benzene (c1ccccc1)
Broken: C-C in Brc1cccc2cc(-c3ccccc3)[nH]c12 126.6, Cl-H in hydrogen chloride (Cl) 103.0
Formed: C-Cl in Clc1cc2cccc(Br)c2[nH]1 101.5, C-H in benzene (c1ccccc1) 112.6
ΔH = 229.6 - 214.1 = 15.5 kcal/mol

C#Cc1cc2cccc(Br)c2[nH]1 + water (O) → C#Cc1cc2cccc(O)c2[nH]1 + hydrogen bromide (Br)
Broken: C-Br in C#Cc1cc2cccc(Br)c2[nH]1 84.3, O-H in water (O) 118.6
Formed: C-O in C#Cc1cc2cccc(O)c2[nH]1 112.1, Br-H in hydrogen bromide (Br) 87.2
ΔH = 202.9 - 199.3 = 3.6 kcal/mol